## Dumbbell cut from germanium, Ge38H54, heated, 1.5 ps at each temperature, calculated

temperature (K),bonds left from before heating,pieces,outcome
300,100%,1,holds its shape
700,100%,1,holds its shape
1100,100%,1,bends but holds
1600,100%,1,bends but holds
2200,100%,1,holds its shape

---

## Ring cut from magnesium oxide, Mg24O24

Root-mean-square spreads of the atoms along three axes (Å): as cut 4.5 × 4.4 × 1.0, relaxed 5.8 × 3.4 × 1.2

Energy released: 32.4 eV, ±2%

As cut (Å):
O -6.25 -2.08 -2.05
Mg -6.23 -2.07 -0.03
Mg -6.23 0.03 -2.09
O -6.26 0.01 -0.02
O -6.23 2.08 -2.09
Mg -6.27 2.07 -0.05
O -4.15 -4.18 -2.10
Mg -4.18 -4.14 -0.02
Mg -4.17 -2.03 -2.08
O -4.14 -2.10 0.03
Mg -4.15 0.01 -0.00
Mg -4.15 2.08 -2.09
O -4.16 2.08 0.00
O -4.15 4.18 -2.08
Mg -4.16 4.17 0.01
O -2.08 -6.22 -2.10
Mg -2.05 -6.20 -0.01
O -2.07 -4.17 0.00
Mg -2.06 4.17 -2.11
O -2.06 4.16 -0.02
O -2.10 6.24 -2.07
Mg -2.09 6.25 -0.02
Mg 0.03 -6.26 -2.07
O -0.02 -6.26 -0.02
Mg -0.00 6.24 -2.08
O -0.02 6.22 0.02
O 2.08 -6.25 -2.06
Mg 2.09 -6.25 -0.03
O 2.13 6.20 -2.09
Mg 2.07 6.22 -0.01
Mg 4.20 -6.26 -2.09
O 4.19 -6.30 -0.01
O 4.18 -4.14 -2.09
Mg 4.20 -4.18 0.03
O 4.20 4.19 -2.07
Mg 4.16 4.17 0.02
Mg 4.16 6.18 -2.07
O 4.15 6.23 -0.01
Mg 6.25 -4.15 -2.06
O 6.24 -4.17 -0.01
O 6.24 -2.11 -2.12
Mg 6.21 -2.11 -0.02
Mg 6.25 -0.03 -2.08
O 6.21 -0.03 0.02
O 6.26 2.09 -2.05
Mg 6.27 2.11 0.01
Mg 6.18 4.17 -2.08
O 6.26 4.14 0.00

Relaxed (Å):
O (-8.25, -1.69, -2.70); Mg (-7.33, -2.04, -0.91); Mg (-8.79, -0.04, -2.07); O (-8.27, -0.23, -0.20); O (-7.92, 1.66, -2.26); Mg (-7.62, 1.59, -0.39); O (-5.67, -2.43, -1.92); Mg (-4.74, -2.69, -0.26); Mg (-6.51, -1.78, -3.41); O (-6.30, -2.10, 0.74); Mg (-6.84, -0.39, 1.16); Mg (-6.18, 1.47, -2.98); O (-6.24, 1.42, 0.89); O (-4.81, 2.12, -1.91); Mg (-4.66, 2.02, 0.07); O (-1.29, -4.86, -2.40); Mg (-1.61, -4.02, -0.58); O (-3.02, -3.16, 0.12); Mg (-3.08, 2.86, -1.87); O (-2.99, 2.84, 0.10); O (-1.41, 3.66, -2.10); Mg (-1.33, 3.67, -0.08); Mg (0.59, -5.00, -2.27); O (0.23, -4.52, -0.43); Mg (0.30, 4.39, -2.04); O (0.34, 4.48, -0.04); O (2.42, -5.09, -2.11); Mg (2.08, -4.62, -0.16); O (2.08, 4.93, -2.23); Mg (2.11, 5.03, -0.22); Mg (4.22, -4.81, -1.72); O (3.90, -4.45, 0.22); O (5.99, -4.22, -1.67); Mg (5.67, -3.87, 0.28); O (5.76, 4.67, -2.24); Mg (5.76, 4.81, -0.23); Mg (3.94, 5.04, -2.14); O (3.96, 5.25, -0.14); Mg (7.42, -3.04, -1.51); O (7.20, -2.83, 0.47); O (8.48, -1.51, -1.69); Mg (8.26, -1.30, 0.30); Mg (8.77, 0.33, -1.72); O (8.74, 0.50, 0.28); O (8.43, 2.14, -2.00); Mg (8.35, 2.30, -0.00); Mg (7.31, 3.64, -2.03); O (7.36, 3.88, -0.04)

---

## Spider cut from copper chloride, Cu15Cl15

Root-mean-square spreads of the atoms along three axes (Å): as cut 3.9 × 3.1 × 1.2, relaxed 3.6 × 2.3 × 1.3

Energy released: 18.1 eV, ±2%

---

## Spiral cut from magnesium oxide, Mg24O24

Root-mean-square spreads of the atoms along three axes (Å): as cut 4.1 × 3.9 × 2.9, relaxed 3.9 × 2.9 × 1.2

Energy released: 68.3 eV, ±2%